## Isomers (computed, gas phase, 298.15 K)

### C9H13PS (±0.2 kcal/mol)

| isomer | ΔH relative to the lowest isomer listed (kcal/mol) |
| --- | --- |
| C#C/C=C\S[C@H](C=C)P(C)C | 0.0 |
| C#C/C=C/S[C@H](C=C)P(C)C | 0.7 |

### C6H12NP (±0.18 kcal/mol)

| isomer | ΔH relative to the lowest isomer listed (kcal/mol) |
| --- | --- |
| C=C[C@H]1N[C@@H]1P(C)C | 0.0 |
| C=C[C@H]1N[C@H]1P(C)C | 0.9 |

### C11H21N7O4S (±0.3 kcal/mol)

| isomer | ΔH relative to the lowest isomer listed (kcal/mol) |
| --- | --- |
| CO[C@H]1[C@H](N)[C@H](N(C)C)C[C@@H]1S(=O)(=O)Cc1nnnn1/C=N\O | 0.0 |
| CO[C@H]1[C@H](N)[C@@H](N(C)C)C[C@H]1S(=O)(=O)Cc1nnnn1/C=N\O | 3.2 |
| CO[C@H]1[C@H](N)[C@@H](N(C)C)C[C@@H]1S(=O)(=O)Cc1nnnn1/C=N\O | 1.9 |
| CO[C@H]1[C@H](N)[C@H](N(C)C)C[C@H]1S(=O)(=O)Cc1nnnn1/C=N\O | 4.0 |

### C9H19NOS (±0.5 kcal/mol)

| isomer | ΔH relative to the lowest isomer listed (kcal/mol) |
| --- | --- |
| CS[C@H]1CN(C(C)(C)C)CCO1 | 31.9 |
| CN(C)CC(=S)OCC(C)(C)C | 33.0 |
| CC(C)(C)[C@H]1CCN(CCO)S1 | 30.3 |
| CN(C)CSC(=O)CC(C)(C)C | 17.3 |
| CS[C@H](CCC(C)C)CC(N)=O | 0.0 |

### C5H3N7O2S (±0.2 kcal/mol)

| isomer | ΔH relative to the lowest isomer listed (kcal/mol) |
| --- | --- |
| O/N=C/C(=N\O)c1nnc2nnsc2n1 | 0.8 |
| O/N=C\C(=N\O)c1nnc2nnsc2n1 | 2.1 |
| O/N=C\C(=N/O)c1nnc2nnsc2n1 | 1.7 |
| O/N=C(/C=N/O)c1nnc2nnsc2n1 | 0.0 |

### C13H20F3N3O4 (±1 kcal/mol)

| isomer | ΔH relative to the lowest isomer listed (kcal/mol) |
| --- | --- |
| COC(=O)C1(/N=N/[C@]2(OC)[C@@H](N)[C@@H]2OC(F)(F)F)CCCCC1 | 19.0 |
| CC[C@](C)(Oc1nnc[nH]1)[C@@]1(OC(F)(F)F)CC[C@@H]1[C@H](O)OC | 0.0 |

### C10H15NO2S (±0.6 kcal/mol)

| isomer | ΔH relative to the lowest isomer listed (kcal/mol) |
| --- | --- |
| Cc1cc(N(C)C)ccc1S(C)(=O)=O | 11.7 |
| CS(=O)(=O)CCc1cccc(CN)c1 | 3.3 |
| CCCS(=O)(=O)NCc1ccccc1 | 0.0 |

### C11H18F3NO2S (±0.8 kcal/mol)

| isomer | ΔH relative to the lowest isomer listed (kcal/mol) |
| --- | --- |
| CC(C)(C)[C@H]1OC[C@@H](CC(N)=O)[C@H](C(F)(F)F)S1 | 0.0 |
| O=S(=O)([C@H]1CCNC1)[C@@H]1CC[C@@H](C(F)(F)F)CC1 | 15.9 |